Calculated bonds broken and formed (gas phase, 298.15 K, bond dissociation enthalpies in kJ/mol, machine-learned potential, ±2 kJ/mol)

O=C(C[SiH3])Oc1ccccc1 + Br → O=C(Br)C[SiH3] + Oc1ccccc1: ΔH 26 kJ/mol
  broken: C-O in O=C(C[SiH3])Oc1ccccc1 318, Br-H in Br 365
  formed: C-Br in O=C(Br)C[SiH3] 290, O-H in Oc1ccccc1 367

C=CCCCCCC#N + ClCl → Cl + C=CCC(Cl)CCCC#N: ΔH -132 kJ/mol
  broken: H-C in C=CCCCCCC#N 416, Cl-Cl in ClCl 242
  formed: H-Cl in Cl 431, C-Cl in C=CCC(Cl)CCCC#N 359